# Tautomers (calculated, isolated molecules, 298.15 K, ±0.4 kcal/mol)

tautomer A	tautomer B	ΔH (A to B) (kcal/mol)	ΔG (A to B) (kcal/mol)
CSCNC=C(N)O	CSCNCC(N)=O	-20.5	-20.6
CSCNCC(=N)O	CSCNCC(N)=O	-11.9	-12.3